Electron affinities of radicals, calculated (isolated molecules, 298.15 K, machine-learned potential, ±0.5 kcal/mol)

radical	anion	electron affinity (kcal/mol)
C=CC(=O)OCB([O])O	C=CC(=O)OCB([O-])O	74.3